## Bond strengths (calculated, isolated molecules, 298.15 K, ±0.5 kcal/mol)

### C#CC(F)COC

| bond | radicals formed | bond dissociation enthalpy (kcal/mol) |
| --- | --- | --- |
| C-C | [C]#C + COC[CH]F | 122.6 |
| C-F | C#C[CH]COC + [F] | 99.7 |
| C-C | C#C[CH]F + [CH2]OC | 76.7 |
| C-O | C#CC([CH2])F + C[O] | 86.3 |
| C-O | C#CC(F)C[O] + [CH3] | 84.1 |
| C-H | [C]#CC(F)COC + [H] | 133.6 |
| C-H | C#C[C](F)COC + [H] | 88.8 |
| C-H | C#CC(F)[CH]OC + [H] | 94.3 |
| C-H | C#CC(F)CO[CH2] + [H] | 96.8 |

### C#CC(F)Cc1ccc(Cl)cc1

| bond | radicals formed | bond dissociation enthalpy (kcal/mol) |
| --- | --- | --- |
| C-C | [C]#C + F[CH]Cc1ccc(Cl)cc1 | 122.8 |
| C-F | C#C[CH]Cc1ccc(Cl)cc1 + [F] | 100.2 |
| C-C | C#C[CH]F + [CH2]c1ccc(Cl)cc1 | 68.7 |
| C-C | C#CC([CH2])F + Clc1cc[c]cc1 | 105.3 |
| C-Cl | C#CC(F)Cc1cc[c]cc1 + [Cl] | 97.1 |
| C-H | [C]#CC(F)Cc1ccc(Cl)cc1 + [H] | 133.6 |
| C-H | C#C[C](F)Cc1ccc(Cl)cc1 + [H] | 88.7 |
| C-H | C#CC(F)[CH]c1ccc(Cl)cc1 + [H] | 90.1 |
| C-H | C#CC(F)Cc1[c]cc(Cl)cc1 + [H] | 112.7 |
| C-H | C#CC(F)Cc1c[c]c(Cl)cc1 + [H] | 114.5 |

### C#CC(F)Cc1ccc(OC)cc1

| bond | radicals formed | bond dissociation enthalpy (kcal/mol) |
| --- | --- | --- |
| C-C | [C]#C + COc1ccc(C[CH]F)cc1 | 122.8 |
| C-F | C#C[CH]Cc1ccc(OC)cc1 + [F] | 100.5 |
| C-C | C#C[CH]F + [CH2]c1ccc(OC)cc1 | 68.8 |
| C-C | C#CC([CH2])F + COc1cc[c]cc1 | 105.7 |
| C-O | C#CC(F)Cc1cc[c]cc1 + C[O] | 101.9 |
| C-O | C#CC(F)Cc1ccc([O])cc1 + [CH3] | 64.7 |
| C-H | [C]#CC(F)Cc1ccc(OC)cc1 + [H] | 133.5 |
| C-H | C#C[C](F)Cc1ccc(OC)cc1 + [H] | 88.6 |
| C-H | C#CC(F)[CH]c1ccc(OC)cc1 + [H] | 89.4 |
| C-H | C#CC(F)Cc1[c]cc(OC)cc1 + [H] | 112.3 |
| C-H | C#CC(F)Cc1c[c]c(OC)cc1 + [H] | 112.6 |
| C-H | C#CC(F)Cc1ccc(O[CH2])cc1 + [H] | 97.6 |